Calculated geometry and vibrations (gas phase, Å, at the energy minimum):

CN(/C=C/CC#N)CCO, C7H12N2O:

Harmonic vibrations (cm^-1): 41, 51, 96, 104, 171, 189, 215, 255, 297, 350, 356, 377, 431, 433, 495, 567, 670, 776, 838, 884, 891, 954, 981, 987, 1054, 1079, 1102, 1121, 1152, 1216, 1237, 1240, 1258, 1330, 1346, 1372, 1377, 1392, 1413, 1444, 1461, 1483, 1492, 1503, 1517, 1528, 1718, 2301, 2986, 2990, 3012, 3043, 3077, 3093, 3098, 3107, 3144, 3174, 3201, 3785
Zero-point energy: 492 kJ/mol
Entropy at 298.15 K (vibrations below 60 cm^-1 counted as 60): 439.6 J/(mol K)
Rotational constants (GHz): 2.306, 0.617, 0.526

22
CN(/C=C/CC#N)CCO C7H12N2O
C -0.23 0.85 -1.63
N 0.35 0.16 -0.50
C -0.48 -0.03 0.59
C -1.70 0.50 0.77
C -2.50 0.32 2.03
C -1.87 -0.59 2.99
N -1.36 -1.31 3.74
C 1.21 -0.97 -0.85
C 2.57 -0.48 -1.34
O 3.19 0.32 -0.36
H 0.51 0.96 -2.42
H -1.10 0.31 -2.04
H -0.56 1.84 -1.33
H -0.04 -0.65 1.36
H -2.16 1.11 0.02
H -3.49 -0.08 1.80
H -2.65 1.27 2.54
H 0.74 -1.61 -1.61
H 1.36 -1.56 0.05
H 3.21 -1.34 -1.52
H 2.47 0.06 -2.28
H 2.51 0.91 -0.02

CN(/C=C\CC#N)CCO, C7H12N2O:

Harmonic vibrations (cm^-1): 65, 82, 105, 129, 172, 194, 220, 245, 282, 318, 367, 423, 445, 459, 512, 586, 694, 706, 827, 878, 900, 940, 951, 959, 1018, 1076, 1102, 1118, 1154, 1205, 1233, 1256, 1290, 1305, 1331, 1394, 1406, 1424, 1426, 1447, 1462, 1474, 1486, 1500, 1502, 1538, 1688, 2292, 3014, 3024, 3025, 3057, 3072, 3090, 3091, 3112, 3120, 3129, 3213, 3771
Zero-point energy: 492 kJ/mol
Entropy at 298.15 K (vibrations below 60 cm^-1 counted as 60): 429.9 J/(mol K)
Rotational constants (GHz): 1.758, 1.147, 0.876

22
CN(/C=C\CC#N)CCO C7H12N2O
C -0.62 0.09 1.55
N 0.03 -0.77 0.59
C -0.61 -1.25 -0.52
C -1.66 -0.70 -1.18
C -2.15 0.72 -1.03
C -1.02 1.65 -1.14
N -0.09 2.33 -1.19
C 1.45 -1.02 0.72
C 2.32 -0.02 -0.03
O 2.19 1.28 0.51
H -0.14 -0.05 2.52
H -0.57 1.16 1.32
H -1.66 -0.21 1.64
H -0.22 -2.19 -0.88
H -2.10 -1.29 -1.98
H -2.65 0.92 -0.09
H -2.85 0.95 -1.83
H 1.71 -1.00 1.77
H 1.66 -2.02 0.33
H 3.36 -0.32 0.06
H 2.05 -0.03 -1.09
H 1.56 1.77 -0.03

CN(/C=C/CC#N)C[N+](=O)[O-], C6H9N3O2:

Harmonic vibrations (cm^-1): 39, 44, 60, 110, 144, 183, 207, 247, 255, 349, 356, 366, 435, 458, 561, 568, 654, 714, 777, 874, 878, 930, 954, 975, 1032, 1062, 1126, 1152, 1240, 1250, 1271, 1340, 1348, 1362, 1402, 1406, 1421, 1460, 1483, 1487, 1494, 1530, 1623, 1732, 2301, 3025, 3047, 3081, 3099, 3101, 3136, 3169, 3173, 3202
Zero-point energy: 411 kJ/mol
Entropy at 298.15 K (vibrations below 60 cm^-1 counted as 60): 448.4 J/(mol K)
Rotational constants (GHz): 1.803, 0.591, 0.506

20
CN(/C=C/CC#N)C[N+](=O)[O-] C6H9N3O2
C -1.31 -1.43 -0.66
N 0.02 -0.87 -0.63
C 0.37 -0.06 0.45
C -0.39 0.18 1.52
C 0.07 1.01 2.69
C 1.42 1.55 2.52
N 2.49 1.95 2.35
C 0.67 -0.64 -1.84
N 0.10 0.54 -2.65
O 0.59 0.71 -3.76
O -0.78 1.21 -2.15
H -1.48 -2.03 0.23
H -2.08 -0.65 -0.72
H -1.40 -2.07 -1.54
H 1.36 0.37 0.37
H -1.39 -0.22 1.60
H 0.06 0.43 3.61
H -0.61 1.85 2.85
H 0.58 -1.48 -2.53
H 1.72 -0.38 -1.71

CN(/C=C\CC#N)C[N+](=O)[O-], C6H9N3O2:

Harmonic vibrations (cm^-1): 16, 42, 59, 78, 141, 179, 247, 278, 304, 328, 366, 413, 443, 489, 567, 584, 656, 725, 748, 858, 873, 910, 955, 960, 1009, 1055, 1119, 1151, 1225, 1248, 1301, 1330, 1335, 1346, 1404, 1430, 1453, 1464, 1482, 1488, 1505, 1542, 1624, 1721, 2292, 3032, 3080, 3094, 3103, 3134, 3151, 3158, 3164, 3201
Zero-point energy: 412 kJ/mol
Entropy at 298.15 K (vibrations below 60 cm^-1 counted as 60): 445.7 J/(mol K)
Rotational constants (GHz): 2.772, 0.524, 0.511

20
CN(/C=C\CC#N)C[N+](=O)[O-] C6H9N3O2
C 1.44 0.09 0.21
N 0.33 0.76 -0.43
C -0.97 0.71 0.06
C -1.51 -0.04 1.03
C -0.90 -1.21 1.76
C -0.25 -0.82 3.02
N 0.28 -0.49 3.99
C 0.47 1.09 -1.78
N 0.27 -0.11 -2.74
O 0.39 0.14 -3.92
O 0.01 -1.19 -2.25
H 2.36 0.59 -0.10
H 1.51 -0.96 -0.06
H 1.35 0.19 1.29
H -1.62 1.45 -0.41
H -2.53 0.20 1.30
H -1.68 -1.93 2.00
H -0.17 -1.73 1.15
H 1.48 1.44 -2.02
H -0.26 1.82 -2.12

CN(/C=C/CC#N)Cc1ccc(C#N)cc1, C13H13N3:

Harmonic vibrations (cm^-1): 16, 34, 43, 72, 95, 119, 147, 184, 199, 210, 260, 280, 306, 358, 363, 391, 408, 419, 460, 497, 542, 548, 587, 655, 662, 701, 759, 776, 828, 856, 863, 876, 908, 952, 973, 979, 990, 994, 1040, 1052, 1095, 1131, 1150, 1199, 1206, 1217, 1230, 1237, 1239, 1318, 1328, 1344, 1346, 1374, 1393, 1413, 1445, 1459, 1484, 1488, 1495, 1520, 1546, 1613, 1659, 1716, 2280, 2298, 2987, 3043, 3051, 3080, 3086, 3104, 3131, 3162, 3178, 3185, 3201, 3209, 3210
Zero-point energy: 612 kJ/mol
Entropy at 298.15 K (vibrations below 60 cm^-1 counted as 60): 521.3 J/(mol K)
Rotational constants (GHz): 0.813, 0.284, 0.237

29
CN(/C=C/CC#N)Cc1ccc(C#N)cc1 C13H13N3
C -2.24 0.05 -0.98
N -1.63 -0.92 -0.11
C -0.66 -1.74 -0.66
C -0.32 -1.83 -1.95
C 0.69 -2.82 -2.47
C 1.44 -3.47 -1.39
N 2.02 -3.95 -0.51
C -1.36 -0.46 1.25
C -0.34 0.65 1.31
C 1.02 0.36 1.20
C 1.97 1.38 1.20
C 1.55 2.71 1.31
C 2.52 3.76 1.31
N 3.30 4.62 1.31
C 0.19 3.01 1.42
C -0.74 1.98 1.42
H -2.71 -0.46 -1.82
H -1.51 0.78 -1.38
H -3.01 0.59 -0.44
H -0.18 -2.39 0.07
H -0.77 -1.19 -2.70
H 0.21 -3.61 -3.06
H 1.41 -2.33 -3.12
H -2.30 -0.12 1.68
H -1.02 -1.32 1.83
H 1.35 -0.67 1.12
H 3.02 1.15 1.12
H -0.12 4.04 1.51
H -1.79 2.21 1.51

CN(/C=C\CC#N)Cc1ccc(C#N)cc1, C13H13N3:

Harmonic vibrations (cm^-1): 26, 32, 44, 71, 92, 110, 153, 160, 177, 216, 246, 267, 274, 359, 369, 408, 423, 433, 445, 504, 550, 554, 582, 651, 667, 704, 726, 737, 825, 837, 859, 878, 906, 950, 960, 969, 994, 1000, 1033, 1040, 1101, 1127, 1150, 1192, 1198, 1217, 1225, 1230, 1276, 1306, 1321, 1330, 1334, 1388, 1392, 1442, 1446, 1472, 1478, 1496, 1508, 1521, 1546, 1613, 1660, 1705, 2281, 2288, 2990, 3010, 3058, 3088, 3090, 3105, 3135, 3153, 3182, 3193, 3208, 3209, 3211
Zero-point energy: 611 kJ/mol
Entropy at 298.15 K (vibrations below 60 cm^-1 counted as 60): 523.7 J/(mol K)
Rotational constants (GHz): 0.853, 0.323, 0.269

29
CN(/C=C\CC#N)Cc1ccc(C#N)cc1 C13H13N3
C -1.90 -1.33 -2.10
N -1.06 -1.35 -0.91
C -1.16 -2.48 -0.12
C -0.57 -2.71 1.06
C 0.25 -1.72 1.85
C 1.69 -1.85 1.64
N 2.83 -1.93 1.43
C 0.24 -0.73 -1.10
C 0.37 0.66 -0.51
C 1.65 1.20 -0.33
C 1.81 2.47 0.19
C 0.69 3.23 0.53
C 0.85 4.55 1.07
N 0.97 5.62 1.50
C -0.59 2.69 0.36
C -0.74 1.41 -0.15
H -2.89 -1.71 -1.86
H -1.48 -1.94 -2.91
H -2.00 -0.31 -2.46
H -1.83 -3.24 -0.51
H -0.74 -3.68 1.51
H 0.06 -1.86 2.92
H -0.04 -0.70 1.61
H 0.44 -0.66 -2.17
H 1.01 -1.37 -0.68
H 2.52 0.60 -0.57
H 2.80 2.88 0.34
H -1.45 3.28 0.64
H -1.73 0.99 -0.26